Computed enthalpies of isomers of C8H5NO5 (isolated molecules, 298.15 K, ±0.6 kcal/mol):

| isomer | enthalpy above the lowest of these (kcal/mol) |
| --- | --- |
| COC(=O)c1cc(C(=O)O)c(C#N)o1 | 0.0 |
| O=C(Oc1ccccc1)C(=O)[N+](=O)[O-] | 69.7 |